Calculated forces (±0.009 eV/Å), one bond to hydrogen stretched or pressed. Atoms in the order of the SMILES, hydrogens last

molecule                       bond    relaxed length (Å)  length (Å)  force on H, away from its neighbour (eV/Å)  energy above the relaxed shape (eV)
CN(C)[C@@H]1CCC=C[C@H]1C(=O)O  C1–H13  1.09                1.01        3.57                                        0.14
C#CCCOC(=S)CNC(C)=O            C3–H15  1.09                0.95        6.32                                        0.36